Geometry and vibrations, calculated (gas phase, Å, at the energy minimum):

FC(F)(F)C[C@H](Cl)[C@H]1CO1, C5H6ClF3O

16
C5H6ClF3O
C 0.1589 -0.4934 0.0563
H 0.3472 0.1499 2.1516
H 2.8557 0.4114 2.1207
F -2.8084 0.6775 -1.8200
H -0.9323 1.2971 -0.2690
O 1.4647 1.4180 0.8629
H 0.8059 -0.4889 -0.8176
F -2.1830 -1.3738 -1.6546
Cl -0.1111 -2.2058 0.4952
C -1.7563 -0.1133 -1.5776
C 2.3195 0.3112 1.1874
H 2.8769 -0.0923 0.3520
C 0.8702 0.1680 1.2013
F -0.8817 0.0715 -2.5763
C -1.1435 0.2275 -0.2440
H -1.8828 0.0354 0.5317

Harmonic vibrations (cm^-1): 27, 68, 106, 130, 174, 239, 305, 338, 378, 431, 486, 542, 581, 668, 735, 840, 861, 888, 948, 962, 1085, 1104, 1131, 1145, 1164, 1177, 1211, 1250, 1279, 1285, 1313, 1347, 1424, 1464, 1474, 1537, 3072, 3112, 3122, 3135, 3144, 3221
Zero-point energy: 292.5 kJ/mol
Entropy at 298.15 K (vibrations below 60 cm^-1 counted as 60): 415.0 J/(mol K)
Rotational constants (GHz): 1.697, 0.725, 0.575

FC(F)(F)C[C@H](Cl)[C@@H]1CO1, C5H6ClF3O

16
C5H6ClF3O
C -0.9098 0.4254 0.9150
C -0.4499 -0.4771 1.9676
H -0.0340 -0.0582 2.8737
Cl -2.3711 0.6598 -1.3166
F 1.5103 -1.5065 -0.7141
H -0.1209 -1.4740 1.7032
C -0.9207 -0.0222 -0.5140
F 1.9917 0.3137 0.3329
O -1.8433 -0.2267 1.7625
C 1.5939 -0.1756 -0.8481
H 0.3966 1.5095 -1.2794
C 0.2928 0.4260 -1.3161
F 2.5694 0.0758 -1.7251
H -0.8280 1.4967 1.0670
H -1.0385 -1.1022 -0.5523
H 0.1614 0.1358 -2.3561

Harmonic vibrations (cm^-1): 41, 82, 102, 143, 185, 234, 294, 320, 370, 416, 505, 545, 583, 655, 791, 822, 865, 891, 913, 980, 1059, 1100, 1128, 1162, 1166, 1180, 1213, 1260, 1279, 1287, 1299, 1350, 1411, 1459, 1483, 1536, 3084, 3116, 3120, 3138, 3144, 3218
Zero-point energy: 292.7 kJ/mol
Entropy at 298.15 K (vibrations below 60 cm^-1 counted as 60): 413.1 J/(mol K)
Rotational constants (GHz): 1.580, 0.797, 0.599